Tautomers, calculated (gas phase, 298.15 K, machine-learned potential, ±2 kJ/mol)

tautomer A: tautomer B, ΔH (A to B) (kJ/mol), ΔG (A to B) (kJ/mol), B at equilibrium (%)
N=C(O)c1cccc(C(=O)OCC(N)=O)c1: NC(=O)COC(=O)c1cccc(C(N)=O)c1, -49.2, -50.2, >99
N=C(O)COC(=O)c1cccc(C(N)=O)c1: NC(=O)COC(=O)c1cccc(C(N)=O)c1, -49.3, -51.1, >99
NC(=O)c1cccc(C(=O)OC=C(N)O)c1: NC(=O)COC(=O)c1cccc(C(N)=O)c1, -101.9, -102.5, >99
N=C(O)COC(=O)c1cccc(C(=N)O)c1: NC(=O)COC(=O)c1cccc(C(N)=O)c1, -100.2, -104.4, >99
N=c1[nH]cccc1Cc1ccccc1: Nc1ncccc1Cc1ccccc1, -58.2, -57.6, >99
CCC=C(O)CC(=O)O: CCCC(=O)CC(=O)O, -36.1, -35.3, >99
CCCC(O)=CC(=O)O: CCCC(=O)CC(=O)O, 10.9, 8.2, 4
CCC=C(O)C=C(O)O: CCCC(=O)CC(=O)O, -114.9, -113.6, >99
CCCC(=O)C=C(O)O: CCCC(=O)CC(=O)O, -18.4, -21.2, >99
CC(C)(C)C(=O)C(O)OCC1CC1: CC(C)(C)C(O)C(=O)OCC1CC1, -62.1, -61.4, >99
CC(C)(C)C(O)=C(O)OCC1CC1: CC(C)(C)C(O)C(=O)OCC1CC1, -126.1, -123.4, >99
C=C(O)Oc1nccc(N(C)C)n1: CC(=O)Oc1nccc(N(C)C)n1, -83.1, -87.4, >99
CS(=O)(=O)c1cccc(C(O)=CC#N)c1: CS(=O)(=O)c1cccc(C(=O)CC#N)c1, -14.7, -14.9, >99